Conformers, calculated (gas phase, atoms numbered as in the SMILES, hydrogens last, machine-learned potential, ±0.1 kcal/mol):

**O=C(Br)C[N+](=O)[O-]**

conformer: shape | ΔE (kcal/mol)
1: O1-C2-C4-N5 0°; C2-C4-N5-O6 90° | 0.00
2: O1-C2-C4-N5 131°; C2-C4-N5-O6 131° | 1.23

**O=C(Br)C[SiH3]**

1: O1-C2-C4-Si5 98° | 0.00
2: O1-C2-C4-Si5 0° | 1.61

**O=C(Br)Cc1cccs1**

1: O1-C2-C4-C5 114°; C2-C4-C5-C6 107° | 0.00
2: O1-C2-C4-C5 -2°; C2-C4-C5-C6 -90° | 0.04

**O=C(Br)Cc1ccncc1**

1: O1-C2-C4-C5 105°; C2-C4-C5-C6 108° | 0.00
2: O1-C2-C4-C5 -103°; C2-C4-C5-C6 -101° | 0.02
3: O1-C2-C4-C5 -5°; C2-C4-C5-C6 66° | 0.23

**C#CCC(=O)C(=O)CC(N)=O**

1: C2-C3-C4-O5 6°; C3-C4-C6-O7 34°; C4-C6-C8-C9 62°; C6-C8-C9-N10 -173°; C8-C9-N10-H17 8° | 0.00
2: C2-C3-C4-O5 -5°; C3-C4-C6-O7 -35°; C4-C6-C8-C9 -64°; C6-C8-C9-N10 178°; C8-C9-N10-H17 -178° | 0.02
3: C2-C3-C4-O5 3°; C3-C4-C6-O7 32°; C4-C6-C8-C9 59°; C6-C8-C9-N10 -166°; C8-C9-N10-H17 176° | 0.03
4: C2-C3-C4-O5 115°; C3-C4-C6-O7 -27°; C4-C6-C8-C9 -165°; C6-C8-C9-N10 -30°; C8-C9-N10-H17 17°; hydrogen bond N10-H···O7 2.01 Å | 0.70

**C#CCC(=O)C(=O)CCC**

1: C2-C3-C4-O5 0°; C3-C4-C6-O7 0°; C4-C6-C8-C9 180°; C6-C8-C9-C10 -180° | 0.00
2: C2-C3-C4-O5 0°; C3-C4-C6-O7 1°; C4-C6-C8-C9 174°; C6-C8-C9-C10 -71° | 0.12
3: C2-C3-C4-O5 -111°; C3-C4-C6-O7 26°; C4-C6-C8-C9 73°; C6-C8-C9-C10 65° | 0.20
4: C2-C3-C4-O5 113°; C3-C4-C6-O7 -23°; C4-C6-C8-C9 179°; C6-C8-C9-C10 179° | 0.20
5: C2-C3-C4-O5 -114°; C3-C4-C6-O7 23°; C4-C6-C8-C9 173°; C6-C8-C9-C10 -71° | 0.25